# Geometry, calculated (isolated molecules, Å, at the energy minimum)

50
C17H28N2O3
H 0.90 1.16 -2.01
C -1.68 1.94 -1.70
H -2.88 2.14 -3.46
H -2.61 -0.70 -2.35
N -6.08 1.55 -1.08
C -0.31 1.66 0.38
H 4.32 -0.96 0.63
O -5.13 1.41 -2.09
H 1.65 -0.55 3.26
H 3.12 -2.61 3.60
H -1.50 1.08 -3.67
H 0.29 -2.07 1.73
C -0.88 0.97 -0.84
H 3.88 -2.60 1.10
H 1.66 -3.09 2.12
C 0.28 0.35 -1.62
H 2.83 0.06 -1.45
H 0.63 -1.42 -0.67
N 1.13 -0.55 -0.83
H 4.50 -1.63 3.11
O 3.30 0.82 -1.05
H 0.34 2.49 0.06
H -1.04 2.78 -1.97
H -4.16 -0.92 -0.05
H -0.19 -0.05 1.66
C 3.52 -1.70 0.60
H -0.07 -0.22 -2.48
H -2.48 2.36 -1.08
C -3.19 0.14 -2.74
C 1.60 -0.02 0.46
H 3.04 0.30 2.64
C 0.49 0.70 1.25
C -4.64 -0.12 -0.57
C -4.28 0.42 -1.77
H 3.58 -1.20 4.54
C -5.78 0.64 -0.19
C 3.50 -1.59 3.53
H 3.32 -1.96 -0.44
H 1.18 -2.91 0.46
C 2.70 1.01 0.13
H 0.94 1.23 2.08
C -2.29 1.36 -2.97
H -1.54 0.16 -0.50
H -1.11 2.10 0.98
C 2.25 -1.19 1.29
O 3.04 1.89 0.87
H -3.62 -0.17 -3.68
H -6.39 0.55 0.69
C 2.58 -0.68 2.71
C 1.28 -2.37 1.40
SMILES: CCC(C)(C)[C@]1(C(=O)O)CC[C@@H](CCCc2ccno2)CN1

19
C6H8FNO3
H 2.19 1.02 3.09
H -1.69 2.08 -1.83
F 1.65 -0.89 3.36
H 0.73 -1.54 1.24
H -1.55 -0.92 -2.59
H -1.07 -1.15 -0.49
O -0.62 0.85 -0.66
C 0.62 0.50 1.74
C 0.42 -0.55 0.95
C -1.42 1.04 -1.75
O 0.82 -2.14 -1.58
C 1.29 0.41 3.07
C -1.83 0.12 -2.62
H 0.31 1.49 1.43
C -0.25 -0.44 -0.38
O 1.48 -0.11 -1.97
N 0.78 -0.93 -1.42
H 0.62 0.76 3.86
H -2.47 0.44 -3.43
SMILES: C=CO[C@H](/C=C/CF)[N+](=O)[O-]

19
C6H8FNO3
C 0.08 -0.37 0.23
H -0.16 -2.14 -1.01
F -1.41 1.64 -1.21
H -0.13 -1.45 3.29
C 0.07 -0.70 2.54
C -1.07 0.96 -2.37
C -0.79 -0.49 -2.13
H -0.20 1.45 -2.80
C 0.41 0.55 2.85
H -0.98 -1.12 -2.99
H -0.40 0.59 0.38
O 2.41 -0.80 0.47
H -1.91 1.07 -3.05
N 1.58 -0.02 0.05
H 0.64 1.31 2.12
O -0.08 -1.24 1.29
O 1.79 1.03 -0.54
C -0.33 -1.07 -1.02
H 0.48 0.81 3.89
SMILES: C=CO[C@H](/C=C\CF)[N+](=O)[O-]

21
C7H11BrO2
C -2.53 -1.71 0.34
H 0.69 2.37 -0.51
O -0.50 -1.40 -0.86
Br -1.99 2.02 0.70
O 2.43 0.39 0.76
C -1.14 -1.19 0.15
H -1.16 -0.41 2.17
H 2.49 1.20 -2.28
C 0.53 1.30 -0.37
H 3.56 0.02 -1.48
C 2.54 0.33 -1.63
H -0.01 0.93 -1.24
H -2.56 -2.37 1.21
H -2.86 -2.24 -0.54
C -0.53 -0.38 1.28
H 0.44 -0.82 1.52
H 0.20 1.58 1.74
H -3.20 -0.87 0.56
C 1.90 0.64 -0.30
C -0.27 1.08 0.90
H 1.96 -0.47 -2.10
SMILES: CC(=O)CC(Br)CC(C)=O

24
C8H14OSi
H 0.56 -0.58 -1.82
C -0.18 -0.45 -1.03
H -1.15 -0.68 -1.48
O -0.28 -3.20 -1.54
H -1.83 1.97 2.40
C -0.17 1.00 -0.53
H 0.91 -1.08 2.69
C 0.10 -1.45 0.08
H 2.73 -1.03 2.34
H -1.77 2.03 -2.52
C -0.05 -2.88 -0.40
C 1.47 -1.29 0.67
H 0.81 1.22 -0.08
H -0.63 -1.33 0.89
H -2.23 0.93 0.24
C 1.72 -1.13 1.97
H 0.58 1.95 -3.01
H 0.09 -3.65 0.38
H -0.27 3.60 -1.47
Si -0.42 2.21 -1.95
H -0.03 2.12 2.01
H 2.30 -1.32 -0.04
C -1.02 1.80 1.70
C -1.23 1.24 0.51
SMILES: C=C[C@H](C=O)C[C@@H]([SiH3])C=C

36
C12H21NS2
H 2.35 -2.01 -2.49
C 1.52 -3.60 -1.22
C 0.50 -3.44 -0.10
H -1.60 2.81 2.95
C 1.90 -2.15 -1.51
H -1.89 -2.44 0.91
C -1.31 1.11 0.14
H 0.27 4.84 -0.12
C -0.24 3.90 0.10
H 0.07 1.24 1.82
H -1.18 3.92 -0.46
H 2.38 -4.22 -0.94
C 0.93 0.00 -0.63
H 1.05 -4.06 -2.09
H 1.87 0.36 -1.07
H 2.64 -1.82 -0.77
H 0.19 -1.08 -2.31
H -0.63 -1.29 1.31
H -0.90 4.75 1.94
N -1.42 2.76 1.95
H 1.00 -3.15 0.83
H 1.15 -0.16 0.43
C 0.61 -1.32 -1.33
C -1.00 1.40 1.61
H -1.05 -2.69 -1.36
C -0.37 -2.29 -0.60
S -2.33 -0.37 -0.11
H -1.58 0.72 2.24
C -1.23 -1.68 0.49
C -0.09 1.13 -0.79
H -0.46 1.12 -1.82
S 0.90 2.66 -0.57
H -0.08 -4.34 0.10
H -1.99 1.89 -0.19
C -0.48 3.81 1.60
H 0.50 3.68 2.08
SMILES: C1C[C@H]2CS[C@H]3CNCCS[C@H]3C[C@H]2C1